Reaction energies (computed, gas phase, 298.15 K, machine-learned potential, ±0.7 kcal/mol)

reaction                                                                                                     type                                                 ΔH (kcal/mol)  ΔG (kcal/mol)
CC(=O)c1cnnnc1 + [H][H] ⇌ CC(O)c1cnnnc1                                                                      hydrogenation of the C=O bond                        -15.0          -6.1
CC(=O)c1cnnnc1 + C ⇌ CC=O + Cc1cnnnc1                                                                        exchange of groups with methane                      5.9            3.3
CC(=O)c1cnnnc1 + O ⇌ CC(O)(O)c1cnnnc1                                                                        hydration of the carbonyl group                      -5.8           6.2
CC(=O)c1cnnnc1 + CN ⇌ CN=C(C)c1cnnnc1 + O                                                                    imine formation with methylamine                     -2.6           -1.9
CC(=O)c1cnnnc1 + C ⇌ CC + O=Cc1cnnnc1                                                                        exchange of groups with methane                      10.4           9.6
CC(=O)c1cnnnc1 + NO ⇌ CC(=NO)c1cnnnc1 + O                                                                    oxime formation                                      -10.1          -8.3
CC(=O)c1cnnnc1 + C#N ⇌ CC(O)(C#N)c1cnnnc1                                                                    addition of hydrogen cyanide to the carbonyl group   -7.6           3.9
CC(=O)c1cnnnc1 + ClCl ⇌ O=C(CCl)c1cnnnc1 + Cl                                                                chlorination of a saturated carbon                   -23.1          -22.4
CCNS(=O)(=O)CCO ⇌ CCNS(=O)(=O)CC=O + [H][H]                                                                  loss of hydrogen from the alcohol                    20.8           11.4
CCNS(=O)(=O)CCO + ClCl ⇌ CC(Cl)NS(=O)(=O)CCO + Cl                                                            chlorination of a saturated carbon                   -33.0          -31.9
CCNS(=O)(=O)CCO + C ⇌ CC + CNS(=O)(=O)CCO                                                                    exchange of groups with methane                      4.5            3.4
CCNS(=O)(=O)CCO + ClCl ⇌ CCNS(=O)(=O)C(Cl)CO + Cl                                                            chlorination of a saturated carbon                   -25.7          -25.0
CCNS(=O)(=O)CCO + C ⇌ CCNS(C)(=O)=O + CCO                                                                    exchange of groups with methane                      4.6            1.8
CCNS(=O)(=O)CCO ⇌ C=CS(=O)(=O)NCC + O                                                                        loss of water                                        13.0           1.5
NC(=O)c1ccncc1C(F)(F)F + O ⇌ N + O=C(O)c1ccncc1C(F)(F)F                                                      hydrolysis of the C(=O)-N bond                       3.3            3.4
NC(=O)c1ccncc1C(F)(F)F + C ⇌ Cc1ccncc1C(F)(F)F + NC=O                                                        exchange of groups with methane                      3.0            0.1
NC(=O)c1ccncc1C(F)(F)F + O[N+](=O)[O-] ⇌ NC(=O)c1cc([N+](=O)[O-])ncc1C(F)(F)F + O                            nitration of the aromatic ring with nitric acid      -25.7          -24.4
NC(=O)c1ccncc1C(F)(F)F + C ⇌ Cc1cnccc1C(N)=O + FC(F)F                                                        exchange of groups with methane                      1.1            -1.2
NC(=O)c1ccncc1C(F)(F)F + ClCl ⇌ NC(=O)c1cc(Cl)ncc1C(F)(F)F + Cl                                              chlorination of the aromatic ring                    -29.8          -29.3
NC(=O)c1ccncc1C(F)(F)F + O[N+](=O)[O-] ⇌ NC(=O)c1c([N+](=O)[O-])cncc1C(F)(F)F + O                            nitration of the aromatic ring with nitric acid      -22.3          -21.1
NC(=O)c1ccncc1C(F)(F)F + ClCl ⇌ NC(=O)c1c(Cl)cncc1C(F)(F)F + Cl                                              chlorination of the aromatic ring                    -25.5          -25.4
N#CCOC(=O)C(N)O + C ⇌ C#N + CCOC(=O)C(N)O                                                                    exchange of groups with methane                      1.3            0.9
N#CCOC(=O)C(N)O + O ⇌ N#CCO + NC(O)C(=O)O                                                                    hydrolysis of the C(=O)-O bond                       0.7            -0.2
N#CCOC(=O)C(N)O + ClCl ⇌ N#CCOC(=O)C(N)(O)Cl + Cl                                                            chlorination of a saturated carbon                   -32.6          -31.7
N#CCOC(=O)C(N)O + C ⇌ CC#N + COC(=O)C(N)O                                                                    exchange of groups with methane                      -3.7           -5.0
N#CCOC(=O)C(N)O + O ⇌ NC(=O)COC(=O)C(N)O                                                                     addition of water to the C≡N bond                    -24.9          -13.0
N#CCOC(=O)C(N)O + ClCl ⇌ N#CC(Cl)OC(=O)C(N)O + Cl                                                            chlorination of a saturated carbon                   -23.6          -23.0
N#CCOC(=O)C(N)O ⇌ N#CCOC(=O)C(N)=O + [H][H]                                                                  loss of hydrogen from the alcohol                    5.0            -3.7
NC(CC1CO1)c1ccccc1 + ClCl ⇌ NC(CC1CO1)c1cccc(Cl)c1 + Cl                                                      chlorination of the aromatic ring                    -29.5          -28.9
NC(CC1CO1)c1ccccc1 + C ⇌ CCC1CO1 + NCc1ccccc1                                                                exchange of groups with methane                      6.7            3.7
NC(CC1CO1)c1ccccc1 + C ⇌ CC(N)c1ccccc1 + CC1CO1                                                              exchange of groups with methane                      3.3            0.9
NC(CC1CO1)c1ccccc1 + ClCl ⇌ NC(c1ccccc1)C(Cl)C1CO1 + Cl                                                      chlorination of a saturated carbon                   -29.6          -28.7
NC(CC1CO1)c1ccccc1 + O[N+](=O)[O-] ⇌ NC(CC1CO1)c1ccc([N+](=O)[O-])cc1 + O                                    nitration of the aromatic ring with nitric acid      -31.2          -29.7
NC(CC1CO1)c1ccccc1 + O ⇌ NC(CC(O)CO)c1ccccc1                                                                 opening of the epoxide with water                    -24.5          -13.4
NC(CC1CO1)c1ccccc1 + O[N+](=O)[O-] ⇌ NC(CC1CO1)c1ccccc1[N+](=O)[O-] + O                                      nitration of the aromatic ring with nitric acid      -28.8          -26.8
NC(CC1CO1)c1ccccc1 + ClCl ⇌ NC(Cl)(CC1CO1)c1ccccc1 + Cl                                                      chlorination of a saturated carbon                   -35.0          -33.9
O=[N+]([O-])c1cc2ccc(C(F)(F)F)cc2o1 + ClCl ⇌ O=[N+]([O-])c1oc2cc(C(F)(F)F)ccc2c1Cl + Cl                      chlorination of the aromatic ring                    -22.9          -22.4
O=[N+]([O-])c1cc2ccc(C(F)(F)F)cc2o1 + C ⇌ Cc1ccc2cc([N+](=O)[O-])oc2c1 + FC(F)F                              exchange of groups with methane                      3.7            1.2
O=[N+]([O-])c1cc2ccc(C(F)(F)F)cc2o1 + O[N+](=O)[O-] ⇌ O=[N+]([O-])c1cc2cc([N+](=O)[O-])c(C(F)(F)F)cc2o1 + O  nitration of the aromatic ring with nitric acid      -20.0          -18.4
O=[N+]([O-])c1cc2ccc(C(F)(F)F)cc2o1 + 3 [H][H] ⇌ Nc1cc2ccc(C(F)(F)F)cc2o1 + 2 O                              reduction of the nitro group with hydrogen           -119.2         -116.0
O=[N+]([O-])c1cc2ccc(C(F)(F)F)cc2o1 + ClCl ⇌ O=[N+]([O-])c1cc2ccc(C(F)(F)F)c(Cl)c2o1 + Cl                    chlorination of the aromatic ring                    -23.4          -22.6
O=[N+]([O-])c1cc2ccc(C(F)(F)F)cc2o1 + O[N+](=O)[O-] ⇌ O=[N+]([O-])c1oc2cc(C(F)(F)F)ccc2c1[N+](=O)[O-] + O    nitration of the aromatic ring with nitric acid      -15.9          -14.6
CC(=O)OCC(=O)[Si](C)(C)C + O ⇌ CC(=O)O + C[Si](C)(C)C(=O)CO                                                  hydrolysis of the C(=O)-O bond                       0.5            -1.0
CC(=O)OCC(=O)[Si](C)(C)C + CO ⇌ COC(O)(COC(C)=O)[Si](C)(C)C                                                  addition of methanol to the carbonyl group           -10.4          3.2
CC(=O)OCC(=O)[Si](C)(C)C + ClCl ⇌ C[Si](C)(C)C(=O)COC(=O)CCl + Cl                                            chlorination of a saturated carbon                   -22.6          -21.5
CC(=O)OCC(=O)[Si](C)(C)C + C ⇌ CC + C[Si](C)(C)C(=O)COC=O                                                    exchange of groups with methane                      10.4           10.1
CC(=O)OCC(=O)[Si](C)(C)C + ClCl ⇌ CC(=O)OCC(=O)[Si](C)(C)CCl + Cl                                            chlorination of a saturated carbon                   -25.5          -24.8
CC(=O)OCC(=O)[Si](C)(C)C + [H][H] ⇌ CC(=O)OCC(O)[Si](C)(C)C                                                  hydrogenation of the C=O bond                        -19.8          -10.6
CC(=O)OCC(=O)[Si](C)(C)C + C#N ⇌ CC(=O)OCC(O)(C#N)[Si](C)(C)C                                                addition of hydrogen cyanide to the carbonyl group   -19.0          -7.0
CC(=O)OCC(=O)[Si](C)(C)C + O ⇌ CC(=O)OCC(O)(O)[Si](C)(C)C                                                    hydration of the carbonyl group                      -8.2           4.1
CSC1CC(C(C)C)C(=O)O1 + ClCl ⇌ CSC1OC(=O)C(C(C)C)C1Cl + Cl                                                    chlorination of a saturated carbon                   -27.7          -26.8
CSC1CC(C(C)C)C(=O)O1 + OO ⇌ CC(C)C1CC(S(C)=O)OC1=O + O                                                       oxidation of the sulfur atom with hydrogen peroxide  -50.8          -48.9
CSC1CC(C(C)C)C(=O)O1 + C ⇌ CC + CCC1CC(SC)OC1=O                                                              exchange of groups with methane                      4.0            2.8
CSC1CC(C(C)C)C(=O)O1 + ClCl ⇌ CC(C)C1CC(SCCl)OC1=O + Cl                                                      chlorination of a saturated carbon                   -26.3          -25.2
C=CC(COC)NC=COC + Br ⇌ C=CC(COC)NCC(Br)OC                                                                    addition of hydrogen bromide to the C=C bond         -15.0          -3.1
C=CC(COC)NC=COC + [H][H] ⇌ CCC(COC)NC=COC                                                                    hydrogenation of the C=C bond                        -29.0          -20.4
C=CC(COC)NC=COC + Cl ⇌ C=CC(COC)NC(Cl)COC                                                                    addition of hydrogen chloride to the C=C bond        -12.3          -0.6
C=CC(COC)NC=COC + ClCl ⇌ C=CC(COC)NC=COCCl + Cl                                                              chlorination of a saturated carbon                   -28.2          -26.4
C=CC(COC)NC=COC + [H][H] ⇌ C=CC(COC)NCCOC                                                                    hydrogenation of the C=C bond                        -22.3          -13.1
C=CC(COC)NC=COC + BrBr ⇌ COC=CNC(COC)C(Br)CBr                                                                addition of bromine to the C=C bond                  -27.4          -15.4
C=CC(COC)NC=COC + C=CC=C ⇌ C=CC(COC)NC1CC=CCC1OC                                                             Diels-Alder reaction with 1,3-butadiene              -35.7          -20.1
C=CC(COC)NC=COC + C ⇌ C=CCNC=COC + CCOC                                                                      exchange of groups with methane                      5.6            3.7
CC(=O)NCNC(=O)CC(N)=O + C ⇌ CC(=O)NCNC(C)=O + CC(N)=O                                                        exchange of groups with methane                      3.9            -0.3
CC(=O)NCNC(=O)CC(N)=O + ClCl ⇌ NC(=O)CC(=O)NCNC(=O)CCl + Cl                                                  chlorination of a saturated carbon                   -25.7          -24.5
CC(=O)NCNC(=O)CC(N)=O + ClCl ⇌ CC(=O)NC(Cl)NC(=O)CC(N)=O + Cl                                                chlorination of a saturated carbon                   -26.8          -26.2
CC(=O)NCNC(=O)CC(N)=O + O ⇌ CC(=O)O + NCNC(=O)CC(N)=O                                                        hydrolysis of the C(=O)-N bond                       5.9            4.3
CC(=O)NCNC(=O)CC(N)=O + C ⇌ CCC(=O)NCNC(C)=O + NC=O                                                          exchange of groups with methane                      9.9            6.8
CN(C)C(O)c1ccccc1 + ClCl ⇌ CN(C)C(O)(Cl)c1ccccc1 + Cl                                                        chlorination of a saturated carbon                   -35.2          -34.9
CN(C)C(O)c1ccccc1 ⇌ CN(C)C(=O)c1ccccc1 + [H][H]                                                              loss of hydrogen from the alcohol                    1.7            -8.1
CN(C)C(O)c1ccccc1 + ClCl ⇌ CN(CCl)C(O)c1ccccc1 + Cl                                                          chlorination of a saturated carbon                   -35.8          -35.5
CN(C)C(O)c1ccccc1 + C ⇌ CN(C)CO + Cc1ccccc1                                                                  exchange of groups with methane                      5.5            2.0
CN(C)C(O)c1ccccc1 + ClCl ⇌ CN(C)C(O)c1cccc(Cl)c1 + Cl                                                        chlorination of the aromatic ring                    -29.6          -29.0
CN(C)C(O)c1ccccc1 + O[N+](=O)[O-] ⇌ CN(C)C(O)c1cccc([N+](=O)[O-])c1 + O                                      nitration of the aromatic ring with nitric acid      -31.0          -29.5
CN(C)C(O)c1ccccc1 + ClCl ⇌ CN(C)C(O)c1ccccc1Cl + Cl                                                          chlorination of the aromatic ring                    -28.5          -27.6
CN(C)C(O)c1ccccc1 + O[N+](=O)[O-] ⇌ CN(C)C(O)c1ccccc1[N+](=O)[O-] + O                                        nitration of the aromatic ring with nitric acid      -28.6          -27.3